Computed conformers (isolated molecules, atoms numbered as in the SMILES, hydrogens last, from a machine-learned potential, ±0.004 eV):

CC(=O)N[C@@H]1C=C1CN:

conformer  shape                                                                                                     relative energy (eV)
1          C1-C2-N4-C5 177°; C2-N4-C5-C6 126°; C6-C7-C8-N9 144°; C7-C8-N9-H18 -59°; hydrogen bond N9-H···O3 2.24 Å   0.000
2          C1-C2-N4-C5 173°; C2-N4-C5-C6 138°; C6-C7-C8-N9 -121°; C7-C8-N9-H18 -55°; hydrogen bond N9-H···O3 2.15 Å  0.019
3          C1-C2-N4-C5 177°; C2-N4-C5-C6 115°; C6-C7-C8-N9 1°; C7-C8-N9-H18 57°                                      0.072

C/N=C(\CO)CC1CC1:

conformer  shape                                                                      relative energy (eV)
1          N2-C3-C4-O5 172°; C3-C4-O5-H15 -180°; N2-C3-C6-C7 108°; C3-C6-C7-C8 -144°  0.000
2          N2-C3-C4-O5 -82°; C3-C4-O5-H15 -60°; N2-C3-C6-C7 111°; C3-C6-C7-C8 87°     0.004
3          N2-C3-C4-O5 135°; C3-C4-O5-H15 -68°; N2-C3-C6-C7 111°; C3-C6-C7-C8 156°    0.018
4          N2-C3-C4-O5 -73°; C3-C4-O5-H15 52°; N2-C3-C6-C7 113°; C3-C6-C7-C8 -153°    0.037
5          N2-C3-C4-O5 107°; C3-C4-O5-H15 -60°; N2-C3-C6-C7 -18°; C3-C6-C7-C8 -87°    0.053

O=[N+]([O-])[C@@H]1CO[C@@H](F)C1:

conformer  shape             relative energy (eV)
1          O1-N2-C4-C5 101°  0.000
2          O1-N2-C4-C5 60°   0.005

O=[N+]([O-])[C@@H]1CO[C@H](F)C1:

conformer  shape             relative energy (eV)
1          O1-N2-C4-C5 148°  0.000
2          O1-N2-C4-C5 75°   0.021

C/C=C/C=N/C#N:

conformer  shape              relative energy (eV)
1          C2-C3-C4-N5 -180°  0.000
2          C2-C3-C4-N5 0°     0.110

C/C=C/C=N\C#N:

conformer  shape             relative energy (eV)
1          C2-C3-C4-N5 180°  0.000
2          C2-C3-C4-N5 -1°   0.135